# Conformers, calculated (isolated molecules, atoms numbered as in the SMILES, hydrogens last, ±0.1 kcal/mol)

## CCC(O)(O)OC

{"conformer": "1", "shape": "C1-C2-C3-O4 -64°; C2-C3-O4-H13 111°; C2-C3-O5-H14 163°; C2-C3-O6-C7 60°", "energy_above_the_lowest_kcal_per_mol": 0.00}
{"conformer": "2", "shape": "C1-C2-C3-O4 -54°; C2-C3-O4-H13 -109°; C2-C3-O5-H14 -163°; C2-C3-O6-C7 -59°", "energy_above_the_lowest_kcal_per_mol": 0.51}
{"conformer": "3", "shape": "C1-C2-C3-O4 174°; C2-C3-O4-H13 69°; C2-C3-O5-H14 144°; C2-C3-O6-C7 169°", "energy_above_the_lowest_kcal_per_mol": 0.56}
{"conformer": "4", "shape": "C1-C2-C3-O4 61°; C2-C3-O4-H13 -145°; C2-C3-O5-H14 -71°; C2-C3-O6-C7 -170°", "energy_above_the_lowest_kcal_per_mol": 0.61}
{"conformer": "5", "shape": "C1-C2-C3-O4 -64°; C2-C3-O4-H13 169°; C2-C3-O5-H14 61°; C2-C3-O6-C7 64°", "energy_above_the_lowest_kcal_per_mol": 0.95}

## CC[C@@](O)(OC)C(C)(C)C

{"conformer": "1", "shape": "C1-C2-C3-O4 -172°; C2-C3-O4-H16 179°; C2-C3-O5-C6 -54°; C2-C3-C7-C8 -76°", "energy_above_the_lowest_kcal_per_mol": 0.00}
{"conformer": "2", "shape": "C1-C2-C3-O4 -25°; C2-C3-O4-H16 -179°; C2-C3-O5-C6 -55°; C2-C3-C7-C8 -175°", "energy_above_the_lowest_kcal_per_mol": 0.41}
{"conformer": "3", "shape": "C1-C2-C3-O4 65°; C2-C3-O4-H16 179°; C2-C3-O5-C6 -54°; C2-C3-C7-C8 -48°", "energy_above_the_lowest_kcal_per_mol": 1.33}
{"conformer": "4", "shape": "C1-C2-C3-O4 -64°; C2-C3-O4-H16 48°; C2-C3-O5-C6 -168°; C2-C3-C7-C8 46°", "energy_above_the_lowest_kcal_per_mol": 1.57}
{"conformer": "5", "shape": "C1-C2-C3-O4 -177°; C2-C3-O4-H16 44°; C2-C3-O5-C6 -166°; C2-C3-C7-C8 -82°", "energy_above_the_lowest_kcal_per_mol": 2.83}

## CC[C@@](O)(OC)C(C)=O

{"conformer": "1", "shape": "C1-C2-C3-O4 63°; C2-C3-O4-H15 -129°; C2-C3-O5-C6 -174°; C2-C3-C7-C8 -57°; hydrogen bond O4-H···O9 1.96 Å", "energy_above_the_lowest_kcal_per_mol": 0.00}
{"conformer": "2", "shape": "C1-C2-C3-O4 -54°; C2-C3-O4-H15 -128°; C2-C3-O5-C6 -175°; C2-C3-C7-C8 -57°; hydrogen bond O4-H···O9 1.95 Å", "energy_above_the_lowest_kcal_per_mol": 0.52}
{"conformer": "3", "shape": "C1-C2-C3-O4 -165°; C2-C3-O4-H15 -126°; C2-C3-O5-C6 -173°; C2-C3-C7-C8 -64°; hydrogen bond O4-H···O9 1.93 Å", "energy_above_the_lowest_kcal_per_mol": 2.41}
{"conformer": "4", "shape": "C1-C2-C3-O4 -174°; C2-C3-O4-H15 -114°; C2-C3-O5-C6 -63°; C2-C3-C7-C8 -87°; hydrogen bond O4-H···O9 2.00 Å", "energy_above_the_lowest_kcal_per_mol": 3.14}
{"conformer": "5", "shape": "C1-C2-C3-O4 -32°; C2-C3-O4-H15 -138°; C2-C3-O5-C6 -63°; C2-C3-C7-C8 -58°; hydrogen bond O4-H···O9 1.99 Å", "energy_above_the_lowest_kcal_per_mol": 3.43}

## CC[C@@](O)(OC)C1CC1

{"conformer": "1", "shape": "C1-C2-C3-O4 -175°; C2-C3-O4-H15 -167°; C2-C3-O5-C6 -58°; C2-C3-C7-C8 -166°", "energy_above_the_lowest_kcal_per_mol": 0.00}
{"conformer": "2", "shape": "C1-C2-C3-O4 67°; C2-C3-O4-H15 -171°; C2-C3-O5-C6 -55°; C2-C3-C7-C8 -155°", "energy_above_the_lowest_kcal_per_mol": 0.78}
{"conformer": "3", "shape": "C1-C2-C3-O4 -178°; C2-C3-O4-H15 175°; C2-C3-O5-C6 -54°; C2-C3-C7-C8 72°", "energy_above_the_lowest_kcal_per_mol": 1.37}
{"conformer": "4", "shape": "C1-C2-C3-O4 -30°; C2-C3-O4-H15 -169°; C2-C3-O5-C6 -55°; C2-C3-C7-C8 -157°", "energy_above_the_lowest_kcal_per_mol": 2.89}

## CC[C@@](O)(OC)c1ccc(C(F)(F)F)cc1

{"conformer": "1", "shape": "C1-C2-C3-O4 61°; C2-C3-O4-H22 53°; C2-C3-O5-C6 -179°; C2-C3-C7-C8 107°; C9-C10-C11-F12 92°", "energy_above_the_lowest_kcal_per_mol": 0.00}
{"conformer": "2", "shape": "C1-C2-C3-O4 -59°; C2-C3-O4-H22 52°; C2-C3-O5-C6 -178°; C2-C3-C7-C8 103°; C9-C10-C11-F12 150°", "energy_above_the_lowest_kcal_per_mol": 0.42}
{"conformer": "3", "shape": "C1-C2-C3-O4 -177°; C2-C3-O4-H22 -174°; C2-C3-O5-C6 -56°; C2-C3-C7-C8 73°; C9-C10-C11-F12 144°", "energy_above_the_lowest_kcal_per_mol": 0.49}
{"conformer": "4", "shape": "C1-C2-C3-O4 61°; C2-C3-O4-H22 -168°; C2-C3-O5-C6 -171°; C2-C3-C7-C8 95°; C9-C10-C11-F12 151°", "energy_above_the_lowest_kcal_per_mol": 1.97}
{"conformer": "5", "shape": "C1-C2-C3-O4 -57°; C2-C3-O4-H22 -165°; C2-C3-O5-C6 -169°; C2-C3-C7-C8 -87°; C9-C10-C11-F12 -155°", "energy_above_the_lowest_kcal_per_mol": 2.15}

## CC[C@@](O)(OC)c1ccc([N+](=O)[O-])cc1

{"conformer": "1", "shape": "C1-C2-C3-O4 61°; C2-C3-O4-H21 53°; C2-C3-O5-C6 -179°; C2-C3-C7-C8 -71°; C9-C10-N11-O12 -180°", "energy_above_the_lowest_kcal_per_mol": 0.00}
{"conformer": "2", "shape": "C1-C2-C3-O4 -59°; C2-C3-O4-H21 53°; C2-C3-O5-C6 -178°; C2-C3-C7-C8 -75°; C9-C10-N11-O12 179°", "energy_above_the_lowest_kcal_per_mol": 0.38}
{"conformer": "3", "shape": "C1-C2-C3-O4 -179°; C2-C3-O4-H21 49°; C2-C3-O5-C6 -172°; C2-C3-C7-C8 -86°; C9-C10-N11-O12 1°", "energy_above_the_lowest_kcal_per_mol": 0.65}
{"conformer": "4", "shape": "C1-C2-C3-O4 63°; C2-C3-O4-H21 -169°; C2-C3-O5-C6 -170°; C2-C3-C7-C8 96°; C9-C10-N11-O12 179°", "energy_above_the_lowest_kcal_per_mol": 2.08}